# Geometry, computed (isolated molecules, Å, at the energy minimum)

24
C9H8F3NO3
C -0.390 0.173 -0.002
F -0.154 -0.262 2.931
C -1.244 -0.590 2.234
C -2.642 1.764 -0.388
H 3.303 -2.141 -0.996
C -2.503 1.023 0.781
C -1.386 0.226 0.980
H -1.747 2.277 -2.266
O 2.593 1.175 -0.054
F -1.168 -1.900 1.969
H -3.265 1.058 1.544
H 1.151 -1.071 -1.676
H 0.238 0.895 -1.937
H 1.954 -2.874 -0.104
C -0.523 0.911 -1.171
N 2.461 0.377 -0.958
C -1.654 1.702 -1.356
O 2.973 0.443 -2.066
H 2.989 -1.681 0.696
H -3.514 2.384 -0.533
F -2.293 -0.420 3.046
C 2.533 -1.967 -0.249
C 1.608 -0.870 -0.708
O 0.680 -0.631 0.282

Structure: C[C@@H](Oc1ccccc1C(F)(F)F)[N+](=O)[O-]

34
C11H18ClN2OP
P 0.774 0.581 -2.465
C -0.357 1.707 -3.368
C -0.952 -0.928 1.407
H 1.803 2.542 2.107
C 0.787 2.155 2.158
Cl 1.363 3.084 -0.959
H -1.299 1.853 -2.835
H -3.032 -0.438 1.496
H -3.731 -2.826 1.152
H 0.466 2.128 3.196
H -1.961 -4.556 0.885
C 0.731 0.757 1.577
H 1.031 -1.773 1.235
H 0.121 2.671 -3.522
H -0.396 1.548 -0.517
C -2.687 -2.550 1.183
H 0.137 2.825 1.602
H 2.981 0.207 -0.861
C 2.693 0.439 0.162
C -0.032 -1.963 1.243
H -0.623 -1.266 -3.132
H -1.318 -0.482 -1.700
H 0.078 -1.565 -1.540
C -2.309 -1.232 1.373
N -0.398 -3.236 1.063
H 2.993 -0.387 0.806
C -1.699 -3.517 1.034
H 3.224 1.344 0.469
C -0.389 -0.810 -2.170
C 0.644 1.364 -0.781
H 1.311 0.076 2.206
H -0.570 1.267 -4.342
O -0.637 0.384 1.608
N 1.250 0.596 0.229

Structure: C[C@@H](Oc1cccnc1)N(C)[C@@H](Cl)P(C)C

34
C11H18ClN2OP
H -2.427 0.540 -0.957
C -1.591 0.433 -1.644
C -0.812 -1.547 -0.455
H -1.229 1.423 -1.909
H -0.459 -1.012 2.367
C -1.424 -0.593 2.078
H -2.343 -3.979 0.684
C 1.503 1.593 -0.119
H 0.469 -1.337 -3.355
H -1.275 0.437 1.760
H 0.238 0.402 -3.615
H -2.624 -3.336 2.305
P -2.241 -1.552 0.741
C -2.009 -3.243 1.410
C 1.956 3.417 1.351
H 1.870 -0.249 -3.448
C 1.632 0.745 0.980
N 1.912 1.184 2.210
H -2.080 -0.592 2.949
H 1.503 -0.323 0.882
N -0.511 -0.293 -0.990
H 2.295 2.819 3.393
C 0.792 -0.141 -1.608
O 1.255 1.189 -1.397
H 1.461 -0.852 -1.118
H 1.565 3.630 -0.765
C 1.665 2.960 0.077
H -1.944 -0.081 -2.541
C 2.070 2.495 2.386
H 2.090 4.472 1.542
C 0.842 -0.347 -3.107
Cl -1.258 -2.841 -1.760
H 0.078 -1.982 -0.002
H -0.970 -3.441 1.677

Structure: C[C@@H](Oc1cccnc1)N(C)[C@H](Cl)P(C)C

32
C11H8F6N4O3
N -2.431 1.736 -2.302
C 2.536 -2.211 3.859
F -1.163 3.556 -0.391
F -2.506 5.114 -1.042
H 2.001 -2.839 4.567
O -1.853 0.384 -0.006
H -3.640 0.125 -3.039
C 1.993 -0.872 0.581
F 1.146 -3.578 0.731
O 2.604 -1.409 1.631
N -4.108 3.152 -2.098
H 3.457 -0.607 -1.035
N -4.602 1.964 -2.590
C 2.469 -0.491 -0.634
N 1.432 0.102 -1.324
C 1.824 -2.209 2.529
H 3.549 -2.587 3.741
H 2.575 -1.197 4.245
F -0.991 4.358 -2.377
C 1.706 -3.609 1.944
F 0.939 -4.367 2.730
O 0.688 -0.539 0.677
H -0.348 1.860 -2.363
H -1.022 0.351 -2.932
C 0.416 0.044 -0.523
C -1.130 1.128 -2.176
C -0.949 0.504 -0.796
F 2.891 -4.203 1.826
C -2.827 2.984 -1.927
H 0.815 -1.807 2.612
C -1.879 4.023 -1.427
C -3.591 1.142 -2.690

Structure: C[C@@H](Oc1cnc(C(=O)Cn2cnnc2C(F)(F)F)o1)C(F)(F)F